**Calculated enthalpies of homolysis (isolated molecules, 298.15 K, ±0.6 kcal/mol)**

**COC(=O)C1CCC(=O)C(CN)C1**

| bond | radicals formed | enthalpy of homolysis (kcal/mol) |
| --- | --- | --- |
| C-C | COC(=O)C1C[CH]C(=O)CC1 + [CH2]N | 75.3 |
| C-N | [CH2]C1CC(C(=O)OC)CCC1=O + [NH2] | 87.0 |
| C-O | [CH3] + NCC1CC(C([O])=O)CCC1=O | 87.0 |
| C-H | COC(=O)C1CCC(=O)[C](CN)C1 + [H] | 89.4 |
| C-H | COC(=O)[C]1CCC(=O)C(CN)C1 + [H] | 91.2 |
| C-H | COC(=O)C1CCC(=O)C([CH]N)C1 + [H] | 91.9 |
| C-H | COC(=O)C1C[CH]C(=O)C(CN)C1 + [H] | 92.0 |
| C-C | CO[C]=O + NCC1C[CH]CCC1=O | 92.4 |
| C-H | COC(=O)C1[CH]C(CN)C(=O)CC1 + [H] | 99.2 |
| C-H | COC(=O)C1[CH]CC(=O)C(CN)C1 + [H] | 99.3 |
| C-H | [CH2]OC(=O)C1CCC(=O)C(CN)C1 + [H] | 99.4 |
| C-O | C[O] + NCC1CC([C]=O)CCC1=O | 100.0 |
| N-H | COC(=O)C1CCC(=O)C(C[NH])C1 + [H] | 100.3 |

**COC(=O)C1CCC(=O)C(CO)C1**

| bond | radicals formed | enthalpy of homolysis (kcal/mol) |
| --- | --- | --- |
| C-C | COC(=O)C1C[CH]C(=O)CC1 + [CH2]O | 80.8 |
| C-O | [CH3] + [O]C(=O)C1CCC(=O)C(CO)C1 | 87.7 |
| C-H | COC(=O)C1CCC(=O)[C](CO)C1 + [H] | 89.8 |
| C-H | COC(=O)[C]1CCC(=O)C(CO)C1 + [H] | 91.7 |
| C-H | COC(=O)C1C[CH]C(=O)C(CO)C1 + [H] | 92.3 |
| C-C | CO[C]=O + O=C1CC[CH]CC1CO | 92.7 |
| C-H | COC(=O)C1CCC(=O)C([CH]O)C1 + [H] | 95.4 |
| C-O | [CH2]C1CC(C(=O)OC)CCC1=O + [OH] | 96.8 |
| C-H | COC(=O)C1[CH]CC(=O)C(CO)C1 + [H] | 99.3 |
| C-H | [CH2]OC(=O)C1CCC(=O)C(CO)C1 + [H] | 99.6 |
| C-H | COC(=O)C1[CH]C(CO)C(=O)CC1 + [H] | 99.6 |
| C-O | C[O] + O=[C]C1CCC(=O)C(CO)C1 | 100.5 |
| O-H | COC(=O)C1CCC(=O)C(C[O])C1 + [H] | 107.5 |